Geometry and vibrations (calculated, isolated molecules, Å, at the energy minimum)

CC(C)OCC(=O)c1nn[nH]n1, C6H10N4O2

Frequencies (harmonic, cm-1): 37, 40, 48, 100, 146, 196, 221, 246, 253, 307, 338, 388, 445, 482, 520, 546, 636, 741, 755, 804, 823, 931, 940, 955, 994, 1020, 1048, 1080, 1119, 1151, 1173, 1186, 1210, 1220, 1270, 1302, 1340, 1368, 1388, 1403, 1413, 1423, 1458, 1471, 1489, 1493, 1503, 1516, 1532, 1786, 3004, 3032, 3039, 3045, 3088, 3115, 3120, 3127, 3141, 3647
Zero-point energy: 4.749 eV
Entropy at 298.15 K (vibrations below 60 cm^-1 counted as 60): 452.7 J/(mol K)
Rotational constants (GHz): 2.656, 0.433, 0.396

22
CC(C)OCC(=O)c1nn[nH]n1
H -1.059 2.785 -1.226
O -1.339 0.562 0.110
H -1.398 -1.456 0.102
N 1.871 -2.480 -2.015
H 0.016 2.632 2.387
C -0.555 1.681 0.541
H 0.476 1.537 0.207
H -1.626 1.967 2.380
N 2.175 -3.699 -1.628
H -2.184 3.004 0.123
C 0.293 -0.822 -1.024
H -0.601 3.795 0.157
C -1.134 2.895 -0.147
C -0.662 -0.651 0.146
N 0.783 -3.128 -0.179
C -0.600 1.797 2.053
N 1.550 -4.121 -0.541
C 0.987 -2.139 -1.083
H -0.231 0.894 2.538
H 2.838 -4.277 -2.118
H -0.096 -0.804 1.073
O 0.495 0.028 -1.855

CC(=O)Oc1c[nH]c(CO)n1, C6H8N2O3

Frequencies (harmonic, cm-1): 43, 50, 66, 97, 135, 192, 254, 302, 337, 366, 381, 499, 577, 600, 613, 663, 703, 745, 758, 775, 938, 981, 1003, 1014, 1054, 1072, 1086, 1111, 1200, 1250, 1281, 1312, 1364, 1395, 1412, 1413, 1481, 1487, 1500, 1513, 1574, 1605, 1808, 3063, 3068, 3111, 3143, 3185, 3335, 3669, 3838
Zero-point energy: 3.993 eV
Entropy at 298.15 K (vibrations below 60 cm^-1 counted as 60): 434.6 J/(mol K)
Rotational constants (GHz): 4.217, 0.508, 0.461

19
CC(=O)Oc1c[nH]c(CO)n1
N 0.757 -0.018 -0.925
O 0.917 0.630 1.292
H 0.987 1.518 4.429
C 0.126 0.190 0.263
O -0.783 0.681 2.779
H 1.911 2.213 3.071
H -2.242 -0.812 -1.539
H 1.006 -1.044 -3.363
C -0.029 -0.755 -3.185
C -1.210 -0.100 0.196
C 0.377 0.848 2.514
C -0.191 -0.432 -1.737
C 1.436 1.317 3.463
H -0.244 0.121 -3.795
H 2.204 0.551 3.558
O -0.953 -1.748 -3.605
H -1.998 -0.076 0.920
H -0.683 -2.586 -3.223
N -1.389 -0.498 -1.113

C=Cc1ccncc1OC, C8H9NO

Frequencies (harmonic, cm-1): 72, 95, 150, 197, 242, 277, 299, 388, 438, 487, 544, 584, 608, 668, 769, 791, 839, 848, 914, 940, 979, 1023, 1047, 1069, 1103, 1177, 1183, 1207, 1243, 1265, 1298, 1331, 1341, 1451, 1457, 1485, 1508, 1517, 1534, 1603, 1637, 1680, 3027, 3098, 3154, 3161, 3179, 3194, 3199, 3202, 3246
Zero-point energy: 4.200 eV
Entropy at 298.15 K (vibrations below 60 cm^-1 counted as 60): 391.8 J/(mol K)
Rotational constants (GHz): 1.676, 1.384, 0.766

19
C=Cc1ccncc1OC
N -0.469 1.707 1.826
H 0.075 2.428 -1.406
H 0.235 -3.413 1.425
H -0.402 -0.150 2.694
H -0.938 -2.278 2.127
C 0.425 -0.259 -1.875
C -0.341 2.399 0.695
H -0.472 3.470 0.770
H -0.358 1.175 -3.223
C 0.059 -2.378 1.696
O 0.171 -1.638 0.494
C -0.045 1.810 -0.527
C 0.145 0.226 -3.087
H 0.400 -0.329 -3.977
H 0.886 -1.233 -1.783
C -0.001 -0.293 0.579
H 0.804 -2.059 2.426
C 0.123 0.432 -0.616
C -0.297 0.384 1.761

CC(C)(C)N1CC1, C6H13N

Frequencies (harmonic, cm-1): 26, 200, 259, 265, 274, 306, 332, 377, 399, 479, 505, 667, 808, 841, 912, 930, 944, 958, 984, 1023, 1046, 1067, 1110, 1121, 1176, 1177, 1235, 1271, 1285, 1327, 1399, 1400, 1425, 1478, 1489, 1489, 1494, 1503, 1522, 1522, 1532, 3033, 3035, 3042, 3108, 3109, 3116, 3116, 3123, 3128, 3128, 3129, 3208, 3220
Zero-point energy: 4.963 eV
Entropy at 298.15 K (vibrations below 60 cm^-1 counted as 60): 362.1 J/(mol K)
Rotational constants (GHz): 3.782, 2.181, 2.044

20
CC(C)(C)N1CC1
H 2.851 0.799 0.297
H 0.478 0.635 -2.127
H 0.501 -1.131 -2.108
C -1.052 -1.508 0.106
C -1.145 0.980 0.055
H -1.347 1.032 1.124
C 1.217 0.128 1.664
H 1.846 -0.500 2.279
H -0.480 -2.389 -0.177
H -1.025 -0.265 -2.363
C -0.312 -0.247 -0.320
N 1.024 -0.334 0.299
H -2.034 -1.557 -0.365
H 1.346 1.833 0.286
C 1.797 0.878 0.520
H -0.672 1.910 -0.259
H -1.191 -1.522 1.188
H -2.108 0.919 -0.453
C -0.077 -0.254 -1.825
H 0.386 0.592 2.179

COC(=O)[C@@H]1C[C@@H]1C[C@@H]1N[C@@H](C)CO1, C10H17NO3

Frequencies (harmonic, cm-1): 35, 41, 65, 75, 103, 135, 163, 183, 193, 244, 261, 287, 312, 360, 374, 427, 433, 477, 535, 672, 680, 695, 755, 817, 843, 847, 861, 878, 882, 935, 945, 953, 997, 1033, 1053, 1069, 1075, 1080, 1110, 1127, 1135, 1139, 1156, 1177, 1184, 1200, 1214, 1225, 1244, 1252, 1287, 1304, 1329, 1348, 1369, 1391, 1409, 1419, 1432, 1454, 1480, 1481, 1490, 1495, 1496, 1503, 1505, 1507, 1524, 1779, 2977, 3004, 3035, 3053, 3061, 3072, 3106, 3107, 3112, 3131, 3141, 3146, 3152, 3174, 3210, 3244, 3508
Zero-point energy: 7.326 eV
Entropy at 298.15 K (vibrations below 60 cm^-1 counted as 60): 500.0 J/(mol K)
Rotational constants (GHz): 1.091, 0.470, 0.372

31
COC(=O)[C@@H]1C[C@@H]1C[C@@H]1N[C@@H](C)CO1
H -0.717 -2.549 0.973
H 2.325 1.577 -3.399
C -0.827 -1.496 1.253
H -1.235 0.998 -2.282
H -2.236 0.830 0.326
H -2.647 -0.525 1.985
N -2.277 -0.114 -0.038
C -0.506 0.795 -1.496
H -0.434 -1.353 2.258
H 1.695 0.884 2.575
H 1.446 2.642 -2.194
C 1.751 1.648 -2.489
C 0.837 0.529 -2.119
H -1.115 -1.269 -1.310
C -1.008 -0.373 -0.683
C -2.307 -1.056 1.096
C 2.724 0.949 2.230
H 2.906 0.000 -1.512
H -2.946 -2.712 -0.118
C 2.133 0.735 -1.352
C 2.069 1.274 0.023
O 2.808 0.536 0.865
O 1.446 2.250 0.369
O -0.088 -0.675 0.365
H -3.160 -2.971 1.616
H 3.073 1.972 2.342
H -0.450 1.673 -0.851
H 0.867 -0.336 -2.770
H 3.359 0.264 2.782
C -3.227 -2.230 0.819
H -4.260 -1.898 0.735

COC(=O)[C@@H]1C[C@@H]1C[C@H]1N[C@@H](C)CO1, C10H17NO3

Frequencies (harmonic, cm-1): 42, 52, 64, 91, 115, 134, 162, 177, 190, 230, 245, 287, 314, 346, 366, 421, 457, 466, 520, 619, 678, 711, 755, 816, 844, 862, 882, 891, 926, 935, 952, 961, 992, 1002, 1043, 1063, 1075, 1079, 1114, 1138, 1143, 1144, 1175, 1183, 1190, 1207, 1217, 1226, 1241, 1247, 1283, 1315, 1328, 1352, 1371, 1391, 1414, 1426, 1435, 1451, 1480, 1481, 1494, 1497, 1504, 1505, 1508, 1511, 1532, 1772, 2988, 3021, 3033, 3039, 3060, 3061, 3078, 3111, 3114, 3124, 3142, 3147, 3153, 3176, 3209, 3245, 3460
Zero-point energy: 7.328 eV
Entropy at 298.15 K (vibrations below 60 cm^-1 counted as 60): 499.3 J/(mol K)
Rotational constants (GHz): 0.923, 0.550, 0.380

31
COC(=O)[C@@H]1C[C@@H]1C[C@H]1N[C@@H](C)CO1
H 2.325 1.780 -1.378
O -0.244 -2.289 -1.569
C 2.881 1.258 -0.596
C -2.007 -0.844 1.240
O 0.219 2.124 1.747
H -2.074 1.154 1.954
N 0.789 0.357 0.366
C -3.165 -1.299 0.420
H 1.123 -2.743 -2.975
H 2.574 0.538 1.400
H -3.559 -0.589 -0.293
H 1.094 -1.020 -2.513
H -1.908 -1.311 2.211
O -1.349 -0.342 -1.722
H -0.186 -1.672 -3.553
H -3.875 -1.992 0.843
C -1.538 0.587 1.191
H 3.192 0.288 -0.980
H 2.158 2.775 2.050
C -0.060 0.741 1.467
C 0.490 -1.898 -2.732
C 1.520 2.414 1.244
C -1.132 -1.382 -1.141
H 3.774 1.841 -0.373
H -1.767 1.039 0.227
H 0.234 0.151 2.345
H -1.553 -2.842 0.390
H 0.373 0.720 -0.488
C -1.788 -1.830 0.102
H 1.439 3.191 0.479
C 2.024 1.095 0.637